**Calculated conformers (isolated molecules, atoms numbered as in the SMILES, hydrogens last, ±0.1 kcal/mol)**

CCCC(=S)OCS(C)(=O)=O:

conformer: shape | energy above the lowest (kcal/mol)
1: C1-C2-C3-C4 69°; C2-C3-C4-S5 -109°; C3-C4-O6-C7 180°; C4-O6-C7-S8 106°; O6-C7-S8-C9 -70° | 0.00
2: C1-C2-C3-C4 -69°; C2-C3-C4-S5 -86°; C3-C4-O6-C7 -179°; C4-O6-C7-S8 102°; O6-C7-S8-C9 -72° | 0.04
3: C1-C2-C3-C4 60°; C2-C3-C4-S5 -118°; C3-C4-O6-C7 -175°; C4-O6-C7-S8 103°; O6-C7-S8-C9 62° | 0.16
4: C1-C2-C3-C4 62°; C2-C3-C4-S5 -118°; C3-C4-O6-C7 -179°; C4-O6-C7-S8 -105°; O6-C7-S8-C9 69° | 0.24
5: C1-C2-C3-C4 61°; C2-C3-C4-S5 -117°; C3-C4-O6-C7 -177°; C4-O6-C7-S8 173°; O6-C7-S8-C9 60° | 0.25

CCCOC(=S)CB(O)O:

1: C1-C2-C3-O4 64°; C2-C3-O4-C5 -175°; C3-O4-C5-S6 -1°; O4-C5-C7-B8 -119°; C5-C7-B8-O9 -36° | 0.00
2: C1-C2-C3-O4 180°; C2-C3-O4-C5 -178°; C3-O4-C5-S6 -1°; O4-C5-C7-B8 -120°; C5-C7-B8-O9 -35° | 0.15
3: C1-C2-C3-O4 -59°; C2-C3-O4-C5 -86°; C3-O4-C5-S6 -3°; O4-C5-C7-B8 -119°; C5-C7-B8-O9 -36° | 0.62

CCCOC(=S)COC(F)(F)F:

1: C1-C2-C3-O4 62°; C2-C3-O4-C5 -177°; C3-O4-C5-S6 -3°; O4-C5-C7-O8 -27°; C5-C7-O8-C9 -85° | 0.00
2: C1-C2-C3-O4 64°; C2-C3-O4-C5 180°; C3-O4-C5-S6 3°; O4-C5-C7-O8 24°; C5-C7-O8-C9 86° | 0.21
3: C1-C2-C3-O4 179°; C2-C3-O4-C5 -180°; C3-O4-C5-S6 -3°; O4-C5-C7-O8 -26°; C5-C7-O8-C9 -86° | 0.44
4: C1-C2-C3-O4 -64°; C2-C3-O4-C5 -87°; C3-O4-C5-S6 -4°; O4-C5-C7-O8 -28°; C5-C7-O8-C9 -86° | 0.68
5: C1-C2-C3-O4 -180°; C2-C3-O4-C5 -86°; C3-O4-C5-S6 -4°; O4-C5-C7-O8 -25°; C5-C7-O8-C9 -86° | 0.74

CCCOC(=S)Cc1ccc(C#N)cc1:

1: C1-C2-C3-O4 65°; C2-C3-O4-C5 -176°; C3-O4-C5-S6 -1°; O4-C5-C7-C8 -72°; C5-C7-C8-C9 -84° | 0.00
2: C1-C2-C3-O4 65°; C2-C3-O4-C5 -172°; C3-O4-C5-S6 -2°; O4-C5-C7-C8 -68°; C5-C7-C8-C9 -83° | 0.02
3: C1-C2-C3-O4 66°; C2-C3-O4-C5 -177°; C3-O4-C5-S6 -2°; O4-C5-C7-C8 -77°; C5-C7-C8-C9 -89° | 0.05
4: C1-C2-C3-O4 -58°; C2-C3-O4-C5 -83°; C3-O4-C5-S6 -4°; O4-C5-C7-C8 -74°; C5-C7-C8-C9 -80° | 0.18
5: C1-C2-C3-O4 -63°; C2-C3-O4-C5 -178°; C3-O4-C5-S6 -1°; O4-C5-C7-C8 -73°; C5-C7-C8-C9 -85° | 0.32

CCCOC(=S)Cc1ccc(C)cc1:

1: C1-C2-C3-O4 -65°; C2-C3-O4-C5 175°; C3-O4-C5-S6 2°; O4-C5-C7-C8 73°; C5-C7-C8-C9 -96° | 0.00
2: C1-C2-C3-O4 64°; C2-C3-O4-C5 -175°; C3-O4-C5-S6 -3°; O4-C5-C7-C8 -73°; C5-C7-C8-C9 -83° | 0.01
3: C1-C2-C3-O4 64°; C2-C3-O4-C5 -172°; C3-O4-C5-S6 -3°; O4-C5-C7-C8 -68°; C5-C7-C8-C9 -80° | 0.02
4: C1-C2-C3-O4 -57°; C2-C3-O4-C5 -82°; C3-O4-C5-S6 -7°; O4-C5-C7-C8 -69°; C5-C7-C8-C9 -74° | 0.08
5: C1-C2-C3-O4 -63°; C2-C3-O4-C5 -177°; C3-O4-C5-S6 -2°; O4-C5-C7-C8 -72°; C5-C7-C8-C9 92° | 0.40

CCCOC(=S)Cc1ccc(OC)cc1:

1: C1-C2-C3-O4 66°; C2-C3-O4-C5 -177°; C3-O4-C5-S6 -2°; O4-C5-C7-C8 -77°; C5-C7-C8-C9 -89° | 0.00
2: C1-C2-C3-O4 65°; C2-C3-O4-C5 -173°; C3-O4-C5-S6 -3°; O4-C5-C7-C8 -69°; C5-C7-C8-C9 100° | 0.01
3: C1-C2-C3-O4 62°; C2-C3-O4-C5 178°; C3-O4-C5-S6 2°; O4-C5-C7-C8 74°; C5-C7-C8-C9 -88° | 0.31
4: C1-C2-C3-O4 -62°; C2-C3-O4-C5 -177°; C3-O4-C5-S6 -2°; O4-C5-C7-C8 -72°; C5-C7-C8-C9 -87° | 0.33
5: C1-C2-C3-O4 -63°; C2-C3-O4-C5 178°; C3-O4-C5-S6 -2°; O4-C5-C7-C8 -81°; C5-C7-C8-C9 83° | 0.34